## Calculated bond dissociation enthalpy by substituent (isolated molecules, 298.15 K, ±0.5 kcal/mol)

substituent	molecule	product	bond dissociation enthalpy (kcal/mol)
ethynyl	C#CCC(O)CP(=O)(O)O	C#C[CH2] + O=P(O)(O)C[CH]O	75.7
methylthio	CSCC(O)CP(=O)(O)O	[CH2]SC + O=P(O)(O)C[CH]O	80.0
dimethylamino	CN(C)CC(O)CP(=O)(O)O	[CH2]N(C)C + O=P(O)(O)C[CH]O	83.8
tert-butyl	CC(C)(C)CC(O)CP(=O)(O)O	[CH2]C(C)(C)C + O=P(O)(O)C[CH]O	84.4
methoxy	COCC(O)CP(=O)(O)O	[CH2]OC + O=P(O)(O)C[CH]O	84.7
methyl	CCC(O)CP(=O)(O)O	[CH2]C + O=P(O)(O)C[CH]O	85.2
H	CC(O)CP(=O)(O)O	[CH3] + O=P(O)(O)C[CH]O	85.7
nitro	O=[N+]([O-])CC(O)CP(=O)(O)O	[CH2][N+](=O)[O-] + O=P(O)(O)C[CH]O	87.5

substituent	molecule	product	bond dissociation enthalpy (kcal/mol)
vinyl	C=CCC(C)(C)Cc1ccccc1	[CH2]C=C + C[C](C)Cc1ccccc1	71.8
phenyl	CC(C)(Cc1ccccc1)Cc1ccccc1	C[C](C)Cc1ccccc1 + [CH2]c1ccccc1	74.7
dimethylamino	CN(C)CC(C)(C)Cc1ccccc1	[CH2]N(C)C + C[C](C)Cc1ccccc1	76.5
ethynyl	C#CCC(C)(C)Cc1ccccc1	C#C[CH2] + C[C](C)Cc1ccccc1	77.6
methylthio	CSCC(C)(C)Cc1ccccc1	[CH2]SC + C[C](C)Cc1ccccc1	79.7
formyl	CC(C)(CC=O)Cc1ccccc1	C[C](C)Cc1ccccc1 + [CH2]C=O	79.8
tert-butyl	CC(C)(C)CC(C)(C)Cc1ccccc1	[CH2]C(C)(C)C + C[C](C)Cc1ccccc1	80.2
amino	CC(C)(CN)Cc1ccccc1	C[C](C)Cc1ccccc1 + [CH2]N	80.2
acetamido	CC(=O)NCC(C)(C)Cc1ccccc1	[CH2]NC(C)=O + C[C](C)Cc1ccccc1	81.1
acetyl	CC(=O)CC(C)(C)Cc1ccccc1	[CH2]C(C)=O + C[C](C)Cc1ccccc1	81.3
mercapto	CC(C)(CS)Cc1ccccc1	C[C](C)Cc1ccccc1 + [CH2]S	81.6
cyano	CC(C)(CC#N)Cc1ccccc1	C[C](C)Cc1ccccc1 + [CH2]C#N	82.6
cyclopropyl	CC(C)(Cc1ccccc1)CC1CC1	C[C](C)Cc1ccccc1 + [CH2]C1CC1	83.2
carboxy	CC(C)(CC(=O)O)Cc1ccccc1	C[C](C)Cc1ccccc1 + [CH2]C(=O)O	83.4
isopropyl	CC(C)CC(C)(C)Cc1ccccc1	[CH2]C(C)C + C[C](C)Cc1ccccc1	83.6
methoxycarbonyl	COC(=O)CC(C)(C)Cc1ccccc1	[CH2]C(=O)OC + C[C](C)Cc1ccccc1	83.7
carbamoyl	CC(C)(CC(N)=O)Cc1ccccc1	C[C](C)Cc1ccccc1 + [CH2]C(N)=O	84.2
hydroxy	CC(C)(CO)Cc1ccccc1	C[C](C)Cc1ccccc1 + [CH2]O	84.7
methyl	CCC(C)(C)Cc1ccccc1	[CH2]C + C[C](C)Cc1ccccc1	85.1
hydroxymethyl	CC(C)(CCO)Cc1ccccc1	C[C](C)Cc1ccccc1 + [CH2]CO	85.2
methoxy	COCC(C)(C)Cc1ccccc1	[CH2]OC + C[C](C)Cc1ccccc1	85.3
aminomethyl	CC(C)(CCN)Cc1ccccc1	C[C](C)Cc1ccccc1 + [CH2]CN	85.5
ethyl	CCCC(C)(C)Cc1ccccc1	[CH2]CC + C[C](C)Cc1ccccc1	85.6
benzyl	CC(C)(CCc1ccccc1)Cc1ccccc1	C[C](C)Cc1ccccc1 + [CH2]Cc1ccccc1	86.6
H	CC(C)(C)Cc1ccccc1	[CH3] + C[C](C)Cc1ccccc1	87.2
chloro	CC(C)(CCl)Cc1ccccc1	C[C](C)Cc1ccccc1 + [CH2]Cl	87.2
acetoxy	CC(=O)OCC(C)(C)Cc1ccccc1	[CH2]OC(C)=O + C[C](C)Cc1ccccc1	87.8
trifluoromethyl	CC(C)(Cc1ccccc1)CC(F)(F)F	C[C](C)Cc1ccccc1 + [CH2]C(F)(F)F	88.3
bromo	CC(C)(CBr)Cc1ccccc1	C[C](C)Cc1ccccc1 + [CH2]Br	88.5
nitro	CC(C)(Cc1ccccc1)C[N+](=O)[O-]	C[C](C)Cc1ccccc1 + [CH2][N+](=O)[O-]	88.6
methylsulfonyl	CC(C)(Cc1ccccc1)CS(C)(=O)=O	C[C](C)Cc1ccccc1 + [CH2]S(C)(=O)=O	89.8
fluoro	CC(C)(CF)Cc1ccccc1	C[C](C)Cc1ccccc1 + [CH2]F	90.2

substituent	molecule	product	bond dissociation enthalpy (kcal/mol)
carbamoyl	NC(=O)N1CCC(O)CC1=O	NC(=O)N1CCC(O)[CH]C1=O + [H]	94.4
carboxy	O=C(O)N1CCC(O)CC1=O	O=C(O)N1CCC(O)[CH]C1=O + [H]	94.4
acetyl	CC(=O)N1CCC(O)CC1=O	CC(=O)N1CCC(O)[CH]C1=O + [H]	94.5
methoxycarbonyl	COC(=O)N1CCC(O)CC1=O	COC(=O)N1CCC(O)[CH]C1=O + [H]	94.5
mercapto	O=C1CC(O)CCN1S	O=C1[CH]C(O)CCN1S + [H]	94.6
formyl	O=CN1CCC(O)CC1=O	O=CN1CCC(O)[CH]C1=O + [H]	94.6
phenyl	O=C1CC(O)CCN1c1ccccc1	O=C1[CH]C(O)CCN1c1ccccc1 + [H]	94.8
ethynyl	C#CN1CCC(O)CC1=O	C#CN1CCC(O)[CH]C1=O + [H]	95.1
vinyl	C=CN1CCC(O)CC1=O	C=CN1CCC(O)[CH]C1=O + [H]	95.1
tert-butyl	CC(C)(C)N1CCC(O)CC1=O	CC(C)(C)N1CCC(O)[CH]C1=O + [H]	95.2
cyano	N#CN1CCC(O)CC1=O	N#CN1CCC(O)[CH]C1=O + [H]	95.3
isopropyl	CC(C)N1CCC(O)CC1=O	CC(C)N1CCC(O)[CH]C1=O + [H]	95.3
methylsulfonyl	CS(=O)(=O)N1CCC(O)CC1=O	CS(=O)(=O)N1CCC(O)[CH]C1=O + [H]	95.4
hydroxymethyl	O=C1CC(O)CCN1CO	O=C1[CH]C(O)CCN1CO + [H]	95.4
methylthio	CSN1CCC(O)CC1=O	CSN1CCC(O)[CH]C1=O + [H]	95.4
cyclopropyl	O=C1CC(O)CCN1C1CC1	O=C1[CH]C(O)CCN1C1CC1 + [H]	95.5
benzyl	O=C1CC(O)CCN1Cc1ccccc1	O=C1[CH]C(O)CCN1Cc1ccccc1 + [H]	95.5
trifluoromethyl	O=C1CC(O)CCN1C(F)(F)F	O=C1[CH]C(O)CCN1C(F)(F)F + [H]	95.5
aminomethyl	NCN1CCC(O)CC1=O	NCN1CCC(O)[CH]C1=O + [H]	95.6
methyl	CN1CCC(O)CC1=O	CN1CCC(O)[CH]C1=O + [H]	95.7
amino	NN1CCC(O)CC1=O	NN1CCC(O)[CH]C1=O + [H]	95.7
ethyl	CCN1CCC(O)CC1=O	CCN1CCC(O)[CH]C1=O + [H]	95.8
H	O=C1CC(O)CCN1	O=C1[CH]C(O)CCN1 + [H]	95.8
methoxy	CON1CCC(O)CC1=O	CON1CCC(O)[CH]C1=O + [H]	96.1
bromo	O=C1CC(O)CCN1Br	O=C1[CH]C(O)CCN1Br + [H]	96.1
nitro	O=C1CC(O)CCN1[N+](=O)[O-]	O=C1[CH]C(O)CCN1[N+](=O)[O-] + [H]	96.1
chloro	O=C1CC(O)CCN1Cl	O=C1[CH]C(O)CCN1Cl + [H]	96.3
acetoxy	CC(=O)ON1CCC(O)CC1=O	CC(=O)ON1CCC(O)[CH]C1=O + [H]	96.4
hydroxy	O=C1CC(O)CCN1O	O=C1[CH]C(O)CCN1O + [H]	96.4
dimethylamino	CN(C)N1CCC(O)CC1=O	CN(C)N1CCC(O)[CH]C1=O + [H]	96.4
fluoro	O=C1CC(O)CCN1F	O=C1[CH]C(O)CCN1F + [H]	96.8
acetamido	CC(=O)NN1CCC(O)CC1=O	CC(=O)NN1CCC(O)[CH]C1=O + [H]	97.4